Computed isomers (isolated molecules, 298.15 K, ±0.02 eV)

C8H11BO3

{"isomer": "OB(O)\\C=C/C=C/C=C/[C@H]1CO1", "delta_h_relative_to_the_lowest_isomer_listed_ev": 0.492}
{"isomer": "OB(O)[C@@H]1C=C[C@H]([C@H]2CO2)C=C1", "delta_h_relative_to_the_lowest_isomer_listed_ev": 0.000}

C11H13NO2

{"isomer": "C[C@H]1CC[C@@H]1c1ccc([N+](=O)[O-])cc1", "delta_h_relative_to_the_lowest_isomer_listed_ev": 2.996}
{"isomer": "Cc1ccc([C@H]2CC[C@@H]2[N+](=O)[O-])cc1", "delta_h_relative_to_the_lowest_isomer_listed_ev": 2.907}
{"isomer": "COC(=O)[C@H]1CC[C@@H]1c1ccncc1", "delta_h_relative_to_the_lowest_isomer_listed_ev": 0.463}
{"isomer": "CC(=O)O[C@H]1CC[C@@H]1c1ccncc1", "delta_h_relative_to_the_lowest_isomer_listed_ev": 0.262}
{"isomer": "CC(=O)N[C@H]1CCC=C1c1ccco1", "delta_h_relative_to_the_lowest_isomer_listed_ev": 0.216}
{"isomer": "O=C(O)C[C@H]1CC[C@@H]1c1ccncc1", "delta_h_relative_to_the_lowest_isomer_listed_ev": 0.000}